Geometry (computed, gas phase, Å, at the energy minimum)

c1csc([C@@H]2C=C[C@H](c3cccs3)C=C2)c1, C14H12S2:

28
c1csc([C@@H]2C=C[C@H](c3cccs3)C=C2)c1 C14H12S2
H 3.2665 -2.0598 3.0611
C -1.8789 0.0671 -0.0072
H -1.8647 -0.2834 2.0559
H 2.9086 -0.1949 4.8749
H -1.1294 -1.7270 -5.2959
C 0.3361 1.7859 0.3403
S 1.5516 -1.0482 1.6548
S 0.2703 -1.4736 -1.9918
C -1.4494 -0.4041 -3.5450
C -1.4075 0.2423 1.2265
C -0.2379 1.1239 1.5620
C 0.8239 0.3659 2.3167
H 1.1967 2.4237 0.5014
H -2.7160 -0.6000 -0.1727
H 0.6872 -2.9741 -3.8669
C -0.8616 -1.4692 -4.2831
H 0.3419 2.1113 -1.7269
C 2.3675 -0.2572 3.9436
C 1.3606 0.6628 3.5387
H -0.5776 1.9054 2.2517
C -1.3066 0.7308 -1.2283
H 1.0423 1.5130 4.1243
H -2.0886 1.3488 -1.6851
C 0.0871 -2.1338 -3.5617
C -0.1372 1.6132 -0.8928
C -0.9382 -0.2810 -2.2828
C 2.5736 -1.2369 3.0163
H -2.2200 0.2490 -3.9280

Rotational constants (GHz): 0.982, 0.275, 0.234

c1csc([C@@H]2C=C[C@@H](c3ccncc3)C=C2)c1, C15H13NS:

30
c1csc([C@@H]2C=C[C@@H](c3ccncc3)C=C2)c1 C15H13NS
C -1.0152 0.8112 0.5043
C 0.4945 0.1647 -1.3864
H -0.3740 -0.0912 2.4151
C -2.7974 -0.9570 0.1922
C -2.4487 0.3274 0.6030
C -4.1192 -1.3648 0.2981
H -5.5617 1.2511 1.5528
C -0.1156 -0.0295 1.3648
C 3.9059 -0.9094 -1.1063
C 2.8301 -0.2106 -0.6335
H 6.0729 -0.5386 -1.3955
H 5.6685 1.8640 -0.4162
C -0.5648 0.8306 -0.9287
H -2.0478 -1.6287 -0.2046
C -3.4631 1.1348 1.1015
H -4.4089 -2.3592 -0.0160
H -1.1624 1.4198 -1.6136
C 5.1169 -0.1630 -1.0660
C 0.9449 -0.6944 0.9085
H 1.3974 -1.6972 -0.9079
H 3.8287 -1.9236 -1.4702
N -5.1021 -0.5938 0.7767
H -3.2537 2.1422 1.4363
S 3.2976 1.3704 -0.1352
C 1.3991 -0.6704 -0.5240
H 0.7584 0.2300 -2.4348
C -4.7600 0.6342 1.1673
H -1.0017 1.8377 0.8868
H 1.5484 -1.2783 1.5927
C 4.9330 1.0913 -0.5613

Rotational constants (GHz): 1.698, 0.183, 0.176

C=C(C)[C@@H]1C=C[C@H](C(=O)O)C=C1, C10H12O2:

24
C=C(C)[C@@H]1C=C[C@H](C(=O)O)C=C1 C10H12O2
H 1.7439 0.0891 -2.5372
C -0.3925 -1.4448 -0.6533
H 1.4706 -2.1137 -1.3322
C -2.8353 -0.5221 1.6450
C -0.8490 0.9925 -0.8369
O 3.2652 1.4651 -1.1390
C 1.3763 0.0855 -1.5059
H -0.0830 1.0599 1.8376
H -1.5310 1.8300 -0.7498
H -3.0330 -0.4965 2.7079
C 2.5793 0.4137 -0.6406
H -2.3068 -0.5450 -0.8164
H 0.3882 -0.6236 1.8536
C -0.4470 0.0520 2.0427
H 0.6594 2.1716 -1.6956
C -1.6152 -0.2774 1.1627
C -1.3481 -0.3311 -0.3333
O 2.9006 -0.1520 0.3690
H -0.7293 -2.4475 -0.4192
H -0.7225 -0.0102 3.0928
C 0.8247 -1.2628 -1.1598
C 0.3600 1.1878 -1.3595
H 3.9874 1.6341 -0.5208
H -3.6630 -0.7545 0.9882

Rotational constants (GHz): 1.822, 0.615, 0.581

C=C(C)[C@@H]1C=C[C@@H](C(=O)O)C=C1, C10H12O2:

24
C=C(C)[C@@H]1C=C[C@@H](C(=O)O)C=C1 C10H12O2
H 0.9497 2.2219 1.1775
H 1.9775 -3.2563 -0.5536
C -0.7332 1.7428 -0.1777
H -0.3211 -1.2025 2.1859
H -0.6148 -2.9434 2.0528
C 1.1975 0.2819 0.4212
C 0.7268 -0.8675 -0.4229
H -0.8814 -1.2769 -1.8769
H -0.2844 4.8680 -0.6450
C 0.5537 1.4414 0.5420
C -0.5117 -0.5183 -1.1976
H -1.5105 1.9201 0.5764
C -0.6220 3.0550 -0.9307
H -2.0347 0.8259 -1.7048
O -0.3440 4.0781 -0.0933
C -1.1604 0.6398 -1.0959
H -1.5184 -1.7963 1.0515
H 1.5185 -1.1155 -1.1375
C 1.2252 -3.2125 0.2224
C -0.5444 -2.0142 1.4921
H 2.1161 0.1270 0.9747
O -0.7679 3.2068 -2.1129
H 1.0762 -4.0987 0.8240
C 0.5077 -2.1065 0.4282

Rotational constants (GHz): 2.465, 0.495, 0.469